Electron affinities of radicals, calculated (gas phase, 298.15 K, machine-learned potential, ±2 kJ/mol)

radical	anion	electron affinity (kJ/mol)
C=Cc1ccnc(C[NH])c1	C=Cc1ccnc(C[NH-])c1	109